## Computed torsional energies (isolated molecules, the rest relaxed at each angle, atoms numbered as in the SMILES, hydrogens last, machine-learned potential, ±0.1 kcal/mol)

### C[SiH2]CN

{"c1_si2_c3_n4_angle_degrees": 0, "torsional_energy_kcal_per_mol": 2.4}
{"c1_si2_c3_n4_angle_degrees": 30, "torsional_energy_kcal_per_mol": 1.1}
{"c1_si2_c3_n4_angle_degrees": 60, "torsional_energy_kcal_per_mol": 0.0}
{"c1_si2_c3_n4_angle_degrees": 90, "torsional_energy_kcal_per_mol": 0.8}
{"c1_si2_c3_n4_angle_degrees": 120, "torsional_energy_kcal_per_mol": 2.3}
{"c1_si2_c3_n4_angle_degrees": 150, "torsional_energy_kcal_per_mol": 1.2}
{"c1_si2_c3_n4_angle_degrees": 180, "torsional_energy_kcal_per_mol": 0.6}
{"c1_si2_c3_n4_angle_degrees": 210, "torsional_energy_kcal_per_mol": 1.2}
{"c1_si2_c3_n4_angle_degrees": 240, "torsional_energy_kcal_per_mol": 2.3}
{"c1_si2_c3_n4_angle_degrees": 270, "torsional_energy_kcal_per_mol": 0.8}
{"c1_si2_c3_n4_angle_degrees": 300, "torsional_energy_kcal_per_mol": 0.0}
{"c1_si2_c3_n4_angle_degrees": 330, "torsional_energy_kcal_per_mol": 1.1}

### CCC#CCC(=O)OC

{"c4_c5_c6_o7_angle_degrees": 0, "torsional_energy_kcal_per_mol": 0.0}
{"c4_c5_c6_o7_angle_degrees": 30, "torsional_energy_kcal_per_mol": 0.3}
{"c4_c5_c6_o7_angle_degrees": 60, "torsional_energy_kcal_per_mol": 0.7}
{"c4_c5_c6_o7_angle_degrees": 90, "torsional_energy_kcal_per_mol": 0.4}
{"c4_c5_c6_o7_angle_degrees": 120, "torsional_energy_kcal_per_mol": 0.3}
{"c4_c5_c6_o7_angle_degrees": 150, "torsional_energy_kcal_per_mol": 0.4}
{"c4_c5_c6_o7_angle_degrees": 180, "torsional_energy_kcal_per_mol": 0.5}
{"c4_c5_c6_o7_angle_degrees": 210, "torsional_energy_kcal_per_mol": 0.4}
{"c4_c5_c6_o7_angle_degrees": 240, "torsional_energy_kcal_per_mol": 0.3}
{"c4_c5_c6_o7_angle_degrees": 270, "torsional_energy_kcal_per_mol": 0.4}
{"c4_c5_c6_o7_angle_degrees": 300, "torsional_energy_kcal_per_mol": 0.7}
{"c4_c5_c6_o7_angle_degrees": 330, "torsional_energy_kcal_per_mol": 0.3}